Calculated positions (Å), relaxed molecules. Atoms in the order of the SMILES, hydrogens last

**CC(=O)CCC(=O)CS**

19
CC(=O)CCC(=O)CS
C 2.123 -1.743 1.419
C 1.034 -1.154 0.566
O -0.034 -1.710 0.409
C 1.318 0.185 -0.078
C 0.134 0.669 -0.895
C -1.063 0.904 0.007
O -0.938 1.443 1.085
C -2.417 0.470 -0.492
S -2.888 1.383 -1.988
H 3.059 -1.790 0.863
H 1.837 -2.734 1.756
H 2.289 -1.096 2.280
H 2.217 0.095 -0.692
H 1.549 0.897 0.716
H 0.374 1.616 -1.380
H -0.121 -0.043 -1.676
H -3.158 0.599 0.291
H -2.371 -0.577 -0.789
H -2.946 2.586 -1.406

**C=C/C=C(\C(N)=O)C1CCC1**

24
C=C/C=C(\C(N)=O)C1CCC1
C 2.925 -1.259 2.027
C 1.723 -1.445 1.468
C 0.939 -0.342 0.932
C -0.249 -0.407 0.302
C -0.974 -1.685 0.004
N -0.235 -2.684 -0.553
O -2.165 -1.804 0.230
C -1.018 0.806 -0.106
C -0.371 2.204 -0.094
C -1.207 2.538 -1.350
C -1.341 1.022 -1.609
H 3.366 -0.273 2.091
H 3.488 -2.085 2.436
H 1.304 -2.441 1.423
H 1.353 0.646 1.111
H -0.732 -3.493 -0.882
H 0.679 -2.495 -0.916
H -1.958 0.819 0.449
H 0.688 2.146 -0.349
H -0.496 2.819 0.794
H -0.743 3.148 -2.121
H -2.168 2.973 -1.079
H -2.286 0.637 -1.981
H -0.524 0.658 -2.233

**C#C/C=[O+]/[O-]**

7
C#C/C=[O+]/[O-]
C 0.341 0.795 -1.777
C 0.051 0.310 -0.708
C -0.351 -0.243 0.515
O 0.566 -0.579 1.355
O 0.159 -1.098 2.515
H 0.612 1.223 -2.712
H -1.377 -0.409 0.812

**CC(C)[C@H]1CC[C@@H]1C(C)(C)C**

33
CC(C)[C@H]1CC[C@@H]1C(C)(C)C
C -2.115 -1.460 -0.865
C -0.834 -1.133 -1.623
C -0.349 -2.364 -2.379
C 0.247 -0.617 -0.681
C 1.485 -0.018 -1.396
C 1.001 1.400 -1.023
C -0.045 0.780 -0.060
C 0.226 0.948 1.441
C 1.635 0.500 1.831
C -0.792 0.120 2.223
C 0.055 2.422 1.805
H -2.895 -1.800 -1.546
H -1.930 -2.259 -0.143
H -2.496 -0.599 -0.317
H -1.051 -0.341 -2.350
H -1.106 -2.722 -3.077
H -0.134 -3.173 -1.678
H 0.560 -2.163 -2.944
H 0.475 -1.401 0.045
H 2.425 -0.284 -0.914
H 1.570 -0.232 -2.460
H 1.740 2.063 -0.577
H 0.539 1.921 -1.860
H -1.065 1.126 -0.248
H 1.796 -0.556 1.613
H 2.400 1.076 1.310
H 1.784 0.643 2.902
H -0.634 0.237 3.296
H -0.711 -0.940 1.984
H -1.810 0.441 1.995
H 0.766 3.047 1.264
H -0.952 2.766 1.562
H 0.218 2.575 2.873

**NC(=O)CC(=O)NCCCl**

19
NC(=O)CC(=O)NCCCl
N -2.113 -1.998 -1.270
C -0.969 -2.526 -0.783
O -0.822 -3.700 -0.504
C 0.201 -1.553 -0.667
C -0.151 -0.174 -0.156
O -1.061 0.497 -0.632
N 0.610 0.281 0.864
C 0.454 1.630 1.360
C 1.127 2.660 0.478
Cl 2.892 2.390 0.427
H -2.920 -2.593 -1.305
H -2.204 -0.995 -1.321
H 0.612 -1.420 -1.670
H 0.954 -2.038 -0.054
H 1.412 -0.251 1.145
H 0.859 1.675 2.368
H -0.611 1.855 1.396
H 0.969 3.663 0.865
H 0.760 2.597 -0.541

**C=C(/C=C/Br)C1CC1**

17
C=C(/C=C/Br)C1CC1
C 1.687 -0.813 -0.831
C 0.724 -0.443 0.027
C 1.081 -0.108 1.407
C 0.199 0.335 2.304
Br 0.689 0.747 4.072
C -0.710 -0.368 -0.358
C -1.124 -0.087 -1.770
C -1.317 0.965 -0.714
H 2.722 -0.852 -0.521
H 1.456 -1.086 -1.851
H 2.117 -0.233 1.694
H -0.846 0.500 2.097
H -1.356 -1.034 0.201
H -2.000 -0.594 -2.146
H -0.349 0.083 -2.501
H -0.649 1.813 -0.734
H -2.320 1.176 -0.376

**CS[C@H]1C(=O)NC(=O)[C@@H]1CC#N**

20
CS[C@H]1C(=O)NC(=O)[C@@H]1CC#N
C 0.545 0.691 -3.032
S -0.770 0.040 -1.986
C 0.003 0.185 -0.367
C 0.094 1.616 0.152
O 0.521 2.582 -0.421
N -0.383 1.609 1.454
C -0.846 0.384 1.888
O -1.228 0.124 2.999
C -0.813 -0.559 0.693
C -0.312 -1.950 1.073
C 1.100 -1.921 1.456
N 2.221 -1.846 1.725
H 1.447 0.094 -2.921
H 0.743 1.730 -2.789
H 0.187 0.610 -4.055
H 1.025 -0.199 -0.418
H -0.354 2.423 2.048
H -1.849 -0.657 0.359
H -0.897 -2.327 1.910
H -0.431 -2.631 0.231

**CC(C)(C)/C(=C/CN)C1CC1**

30
CC(C)(C)/C(=C/CN)C1CC1
C 2.053 0.142 1.525
C 1.131 0.857 0.528
C 1.927 1.140 -0.752
C 0.739 2.202 1.137
C -0.080 -0.037 0.243
C -1.332 0.393 0.462
C -2.602 -0.398 0.365
N -3.292 -0.130 -0.907
C 0.221 -1.429 -0.210
C -0.645 -2.187 -1.180
C 0.704 -1.707 -1.616
H 2.896 0.788 1.775
H 2.455 -0.781 1.109
H 1.520 -0.097 2.446
H 2.357 0.231 -1.167
H 2.744 1.826 -0.527
H 1.294 1.602 -1.511
H 1.642 2.772 1.352
H 0.188 2.076 2.070
H 0.131 2.793 0.452
H -1.477 1.422 0.770
H -2.398 -1.465 0.424
H -3.218 -0.138 1.234
H -4.242 -0.476 -0.865
H -3.358 0.870 -1.051
H 0.701 -2.045 0.541
H -0.778 -3.244 -1.002
H -1.499 -1.674 -1.594
H 0.717 -0.878 -2.307
H 1.500 -2.424 -1.746